# Torsional energies, computed (isolated molecules, the rest relaxed at each angle, atoms numbered as in the SMILES, hydrogens last, machine-learned potential, ±0.004 eV)

## O=C1C[C@@H](S)N1

C3-C4-S5-H10 angle (degrees),relative energy (eV)
0,0.090
30,0.014
60,0.012
90,0.091
120,0.130
150,0.066
180,0.023
210,0.049
240,0.064
270,0.053
300,0.084
330,0.122

## C/N=C(/CF)OC

N2-C3-O6-C7 angle (degrees),relative energy (eV)
0,0.206
30,0.152
60,0.128
90,0.117
120,0.105
150,0.017
180,0.003
210,0.017
240,0.105
270,0.117
300,0.128
330,0.152

## O=C[C@@H]1NC(=O)[C@@H]1[SiH3]

O1-C2-C3-N4 angle (degrees),relative energy (eV)
0,0.000
30,0.064
60,0.121
90,0.082
120,0.044
150,0.042
180,0.026
210,0.008
240,0.030
270,0.098
300,0.119
330,0.030

## O/N=C/c1ccco1

N2-C3-C4-C5 angle (degrees),relative energy (eV)
0,0.000
30,0.032
60,0.127
90,0.226
120,0.188
150,0.062
180,0.010
210,0.062
240,0.188
270,0.226
300,0.127
330,0.032